Calculated positions (Å), relaxed positions (Å), forces (kJ/mol/Å, ±0.9) and work on the way back, half of force times distance (kJ/mol), a distorted molecule. Atoms in the order of the SMILES, hydrogens last

O=C(O)CC(=O)NCc1ccncc1

{"atoms": ["O", "C", "O", "C", "C", "O", "N", "C", "C", "C", "C", "N", "C", "C", "H", "H", "H", "H", "H", "H", "H", "H", "H", "H"],
 "positions": [[0.969, 1.113, 3.017], [-0.346, 1.218, 3.388], [-0.794, 1.277, 4.522], [-1.518, 0.908, 2.419], [-1.215, 0.996, 0.777], [-2.139, 1.065, -0.017], [0.12, 1.105, 0.287], [0.311, 1.042, -0.926], [0.446, -0.189, -1.698], [1.777, -0.782, -1.94], [1.922, -2.104, -2.361], [0.871, -3.059, -2.569], [-0.422, -2.367, -2.353], [-0.427, -1.14, -1.857], [0.007, 1.332, 5.108], [-2.307, 1.658, 2.722], [-1.954, 0.021, 2.428], [0.798, 0.949, 1.002], [-0.511, 1.584, -1.572], [1.27, 1.742, -1.305], [2.707, -0.196, -1.839], [2.92, -2.45, -2.655], [-1.167, -2.998, -2.654], [-1.685, -0.782, -1.632]],
 "relaxed_positions": [[0.877, 1.063, 2.974], [-0.301, 1.097, 3.24], [-0.743, 1.285, 4.493], [-1.455, 0.916, 2.294], [-1.231, 1.01, 0.792], [-2.206, 1.002, 0.058], [0.039, 1.088, 0.354], [0.342, 1.115, -1.065], [0.538, -0.267, -1.635], [1.808, -0.765, -1.905], [1.936, -2.057, -2.402], [0.902, -2.863, -2.645], [-0.316, -2.372, -2.387], [-0.55, -1.098, -1.889], [0.039, 1.36, 5.055], [-2.24, 1.624, 2.554], [-1.876, -0.072, 2.492], [0.777, 1.024, 1.039], [-0.487, 1.61, -1.565], [1.243, 1.709, -1.208], [2.688, -0.161, -1.734], [2.916, -2.463, -2.617], [-1.146, -3.034, -2.597], [-1.557, -0.754, -1.694]],
 "forces": [[-644.8, 107.0, 232.0], [592.7, -345.7, -835.0], [37.1, 94.9, 577.8], [242.6, 571.2, -254.3], [23.0, 137.7, 28.9], [27.5, -40.0, 125.2], [-421.5, -50.8, 1197.8], [258.1, 437.1, -1409.9], [681.2, -194.7, 107.4], [-66.0, 97.6, -20.1], [-160.7, -168.1, -70.3], [-89.1, 459.6, 67.9], [683.2, -367.3, -96.9], [-1000.7, 147.4, 68.0], [-83.8, 3.8, -5.8], [64.6, -67.8, -90.2], [-138.4, -412.6, 104.4], [64.5, -0.8, 33.7], [92.0, -50.0, 154.9], [-191.9, -161.0, 111.7], [-62.7, -16.9, -1.7], [-40.8, -8.4, 43.3], [-217.9, -91.4, -14.3], [351.8, -81.2, -54.5]],
 "work": [[22.0], [96.0], [-7.1], [25.8], [1.0], [5.0], [57.6], [117.9], [42.3], [-0.5], [-3.6], [41.1], [38.8], [63.6], [-1.1], [10.9], [17.1], [-0.1], [1.0], [10.7], [0.2], [1.0], [-1.1], [23.1]]}

Sum of the work: 561.6 kJ/mol. Energy above the relaxed shape: 585.1 kJ/mol